Calculated conformers of Cc1ccc(S(=O)(=O)Nc2cccs2)cc1NC(=O)c1nn[nH]n1 (gas phase, atoms numbered as in the SMILES, hydrogens last, machine-learned potential, ±0.4 kJ/mol)

{"conformer": "1", "shape": "C4-C5-S6-O7 17°; C5-S6-N9-C10 -56°; S6-N9-C10-C11 -67°; C15-C16-N17-C18 -12°; C16-N17-C18-O19 2°; hydrogen bond N17-H···N21 2.21 Å", "delta_e_kj_per_mol": 0.0}
{"conformer": "2", "shape": "C4-C5-S6-O7 13°; C5-S6-N9-C10 -55°; S6-N9-C10-C11 110°; C15-C16-N17-C18 -9°; C16-N17-C18-O19 2°; hydrogen bond N17-H···N21 2.20 Å", "delta_e_kj_per_mol": 3.5}
{"conformer": "3", "shape": "C4-C5-S6-O7 -143°; C5-S6-N9-C10 93°; S6-N9-C10-C11 -88°; C15-C16-N17-C18 34°; C16-N17-C18-O19 -2°", "delta_e_kj_per_mol": 8.8}
{"conformer": "4", "shape": "C4-C5-S6-O7 -148°; C5-S6-N9-C10 -56°; S6-N9-C10-C11 -74°; C15-C16-N17-C18 20°; C16-N17-C18-O19 -3°", "delta_e_kj_per_mol": 9.2}
{"conformer": "5", "shape": "C4-C5-S6-O7 145°; C5-S6-N9-C10 77°; S6-N9-C10-C11 -96°; C15-C16-N17-C18 -10°; C16-N17-C18-O19 0°; hydrogen bond N17-H···N21 2.21 Å", "delta_e_kj_per_mol": 9.5}